# Computed tautomeric equilibria (gas phase, 298.15 K, ±0.02 eV)

tautomer A: tautomer B | ΔH (A to B) (eV) | ΔG (A to B) (eV) | B at equilibrium (%)
O=C(C(O)CCO)C(F)(F)F: O=C(CCO)C(O)C(F)(F)F | -0.347 | -0.337 | >99
OCC=C(O)C(O)C(F)(F)F: O=C(CCO)C(O)C(F)(F)F | -0.423 | -0.420 | >99
OCCC(O)=C(O)C(F)(F)F: O=C(CCO)C(O)C(F)(F)F | -0.417 | -0.423 | >99
FCc1cc[nH]n1: FCc1ccn[nH]1 | 0.032 | 0.033 | 22
C=C(O)OC(N)C(=O)OCC(C)(C)C: CC(=O)OC(N)C(=O)OCC(C)(C)C | -1.147 | -1.178 | >99
CC(=O)OC(=N)C(O)OCC(C)(C)C: CC(=O)OC(N)C(=O)OCC(C)(C)C | -0.812 | -0.805 | >99
C=C(O)OC(N)=C(O)OCC(C)(C)C: CC(=O)OC(N)C(=O)OCC(C)(C)C | -2.245 | -2.261 | >99
CC(=O)OC(N)=C(O)OCC(C)(C)C: CC(=O)OC(N)C(=O)OCC(C)(C)C | -1.130 | -1.118 | >99
O=C(O)c1cccc(C(O)=NCCl)c1: O=C(O)c1cccc(C(=O)NCCl)c1 | -0.518 | -0.530 | >99
C=CC(N=CC)c1ccc(N)cc1: C=CNC(C=C)c1ccc(N)cc1 | 0.193 | 0.224 | <1
S=c1ccnc[nH]1: Sc1ccncn1 | -0.024 | -0.038 | 82
S=c1cc[nH]cn1: Sc1ccncn1 | -0.468 | -0.465 | >99